Relaxed molecules, calculated positions (Å). Atoms in the order of the SMILES, hydrogens last

{"atoms": ["C", "S", "C", "C", "C", "C", "Br", "H", "H", "H", "H", "H", "H", "H", "H", "H", "H", "H"],
 "positions": [[-0.451, -2.768, 0.04], [-0.861, -1.629, -1.293], [-1.477, -0.236, -0.321], [-0.401, 0.539, 0.427], [0.629, 1.213, -0.456], [1.747, 1.854, 0.335], [-0.245, 2.598, -1.546], [0.357, -2.39, 0.662], [-1.327, -2.97, 0.653], [-0.125, -3.695, -0.425], [-2.228, -0.61, 0.375], [-1.982, 0.415, -1.034], [-0.874, 1.292, 1.062], [0.142, -0.139, 1.093], [1.012, 0.512, -1.193], [2.456, 2.357, -0.317], [1.35, 2.58, 1.043], [2.277, 1.08, 0.895]]}

Bonds of each atom but hydrogen, with their lengths:
C1: S2 1.801, H8 1.087, H9 1.088, H10 1.087
S2: C1 1.801, C3 1.807
C3: S2 1.807, C4 1.522, H11 1.090, H12 1.090
C4: C3 1.522, C5 1.515, H13 1.093, H14 1.095
C5: C4 1.515, C6 1.512, Br7 1.967, H15 1.087
C6: C5 1.512, H16 1.087, H17 1.089, H18 1.093
Br7: C5 1.967

C5 [C@H]: H15, C6, Br7 anticlockwise seen from C4

SMILES: CSCC[C@H](C)Br

{"atoms": ["N", "C", "C", "C", "C", "C", "C", "C", "C", "C", "C", "C", "S", "C", "C", "H", "H", "H", "H", "H", "H", "H", "H", "H", "H", "H", "H", "H"],
 "positions": [[-5.13, 2.03, -1.233], [-3.844, 1.616, -0.879], [-2.803, 2.54, -0.763], [-1.517, 2.121, -0.464], [-1.218, 0.767, -0.285], [0.149, 0.339, 0.016], [1.328, 0.95, -0.32], [2.475, 0.25, 0.145], [2.168, -0.893, 0.83], [3.078, -1.872, 1.462], [4.432, -2.114, 0.86], [3.376, -3.177, 0.77], [0.458, -1.107, 0.908], [-2.265, -0.151, -0.406], [-3.556, 0.263, -0.696], [-5.861, 1.409, -0.931], [-5.338, 2.984, -0.991], [-3.009, 3.595, -0.898], [-0.734, 2.858, -0.35], [1.373, 1.858, -0.902], [3.491, 0.575, -0.019], [3.025, -1.919, 2.542], [4.675, -1.579, -0.045], [5.26, -2.272, 1.535], [3.483, -4.057, 1.384], [2.909, -3.334, -0.191], [-2.064, -1.208, -0.288], [-4.346, -0.47, -0.793]]}

Bonds of each atom but hydrogen, with their lengths:
N1: C2 1.397, H16 1.006, H17 1.006
C2: N1 1.397, C3 1.397, C15 1.395
C3: C2 1.397, C4 1.385, H18 1.083
C4: C3 1.385, C5 1.398, H19 1.081
C5: C4 1.398, C6 1.464, C14 1.398
C6: C5 1.464, C7 1.370, S13 1.727
C7: C6 1.370, C8 1.422, H20 1.079
C8: C7 1.422, C9 1.367, H21 1.079
C9: C8 1.367, C10 1.479, S13 1.725
C10: C9 1.479, C11 1.501, C12 1.507, H22 1.082
C11: C10 1.501, C12 1.501, H23 1.079, H24 1.080
C12: C10 1.507, C11 1.501, H25 1.078, H26 1.080
S13: C6 1.727, C9 1.725
C14: C5 1.398, C15 1.386, H27 1.082
C15: C2 1.395, C14 1.386, H28 1.082

Aromatic bonds: C2:C3, C2:C15, C3:C4, C4:C5, C5:C14, C6:C7, C6:S13, C7:C8, C8:C9, C9:S13, C14:C15

SMILES: Nc1ccc(-c2ccc(C3CC3)s2)cc1

{"atoms": ["O", "C", "C", "C", "C", "C", "C", "C", "C", "C", "C", "F", "F", "F", "C", "C", "H", "H", "H", "H", "H", "H", "H", "H", "H"],
 "positions": [[-0.639, 6.683, -0.876], [-0.083, 5.626, -1.086], [-0.507, 4.348, -0.516], [0.166, 3.218, -0.805], [-0.172, 1.912, -0.292], [0.538, 0.812, -0.605], [0.29, -0.55, -0.137], [1.204, -1.552, -0.482], [1.032, -2.857, -0.047], [-0.067, -3.18, 0.739], [-0.256, -4.601, 1.178], [-0.727, -5.367, 0.184], [-1.116, -4.705, 2.194], [0.899, -5.151, 1.571], [-0.995, -2.201, 1.083], [-0.816, -0.898, 0.648], [0.806, 5.575, -1.74], [-1.371, 4.354, 0.136], [1.023, 3.28, -1.467], [-1.027, 1.851, 0.371], [1.393, 0.931, -1.264], [2.062, -1.299, -1.091], [1.749, -3.62, -0.313], [-1.847, -2.458, 1.693], [-1.544, -0.149, 0.923]]}

Bonds of each atom but hydrogen, with their lengths:
O1: C2 1.213
C2: O1 1.213, C3 1.462, H17 1.105
C3: C2 1.462, C4 1.347, H18 1.082
C4: C3 1.347, C5 1.443, H19 1.085
C5: C4 1.443, C6 1.346, H20 1.084
C6: C5 1.346, C7 1.461, H21 1.086
C7: C6 1.461, C8 1.399, C16 1.400
C8: C7 1.399, C9 1.386, H22 1.082
C9: C8 1.386, C10 1.389, H23 1.080
C10: C9 1.389, C11 1.499, C15 1.392
C11: C10 1.499, F12 1.340, F13 1.335, F14 1.338
F12: C11 1.340
F13: C11 1.335
F14: C11 1.338
C15: C10 1.392, C16 1.385, H24 1.079
C16: C7 1.400, C15 1.385, H25 1.080

Double bonds: O1=C2, C3=C4, C5=C6
Aromatic bonds: C7:C8, C7:C16, C8:C9, C9:C10, C10:C15, C15:C16

C3=C4 E: C2 and C5 on opposite sides
C5=C6 E: C4 and C7 on opposite sides

SMILES: O=C/C=C/C=C/c1ccc(C(F)(F)F)cc1

{"atoms": ["C", "C", "O", "C", "Cl", "C", "C", "C", "Cl", "H", "H", "H", "H", "H", "H", "H", "H", "H", "H"],
 "positions": [[1.498, -1.885, 1.024], [0.161, -1.214, 0.9], [-0.467, -0.829, 1.861], [-0.401, -0.942, -0.488], [-0.119, -2.333, -1.577], [0.216, 0.313, -1.103], [0.052, 1.564, -0.244], [-1.374, 1.886, 0.158], [-2.443, 2.034, -1.272], [1.385, -2.951, 0.828], [1.877, -1.736, 2.03], [2.2, -1.499, 0.285], [-1.479, -0.839, -0.398], [-0.256, 0.464, -2.073], [1.276, 0.133, -1.285], [0.625, 1.468, 0.682], [0.471, 2.408, -0.792], [-1.801, 1.116, 0.791], [-1.422, 2.839, 0.675]]}

Bonds of each atom but hydrogen, with their lengths:
C1: C2 1.501, H10 1.090, H11 1.085, H12 1.090
C2: C1 1.501, O3 1.211, C4 1.522
O3: C2 1.211
C4: C2 1.522, Cl5 1.789, C6 1.528, H13 1.087
Cl5: C4 1.789
C6: C4 1.528, C7 1.526, H14 1.089, H15 1.090
C7: C6 1.526, C8 1.516, H16 1.093, H17 1.090
C8: C7 1.516, Cl9 1.792, H18 1.084, H19 1.085
Cl9: C8 1.792

Double bond: C2=O3

C4 [C@H]: H13, Cl5, C6 anticlockwise seen from C2

SMILES: CC(=O)[C@H](Cl)CCCCl